Computed reaction energies (gas phase, 298.15 K, machine-learned potential, ±2 kJ/mol)

reaction: ΔH (kJ/mol), ΔG (kJ/mol)
- NC(O)([SiH3])COc1ccccc1[N+](=O)[O-] + O -> NC(O)([SiH3])COc1ccccc1 + O[N+](=O)[O-]: 110.3, 103.3
- NC(O)([SiH3])COc1ccc(Cl)cc1 + Cl -> NC(O)([SiH3])COc1ccccc1 + ClCl: 120.6, 118.2
- NC([SiH3])=COc1ccccc1 + O -> NC(O)([SiH3])COc1ccccc1: -25.5, 24.1
- NC(O)([SiH3])COc1ccccc1Cl + Cl -> NC(O)([SiH3])COc1ccccc1 + ClCl: 118.1, 115.1
- NC(O)CC1CC1Cl + Cl -> NC(O)CC1CC1 + ClCl: 116.4, 115.0
- NC=CC1CC1 + O -> NC(O)CC1CC1: -47.5, 0.2
- NC(O)(Cl)CC1CC1 + Cl -> NC(O)CC1CC1 + ClCl: 151.4, 148.1
- CC(N)O + CC1CC1 -> NC(O)CC1CC1 + C: -14.4, -5.0
- NC=CCCO + O -> NC(O)CCCO: -43.9, 5.2
- NC(O)CCC=O + [H][H] -> NC(O)CCCO: -70.5, -29.9
- CC(N)O + CCCO -> NC(O)CCCO + C: -17.1, -3.5
- NC(O)CCC(O)Cl + Cl -> NC(O)CCCO + ClCl: 157.2, 154.2